## Heats of reaction (computed, gas phase, 298.15 K, ±0.6 to 1.1 kcal/mol)

reaction	heat of reaction (kcal/mol)	Gibbs energy of reaction (kcal/mol)	log10 K
Cc1cc(NO)cc(C(F)F)c1 + chlorine (ClCl) -> ONc1cc(CCl)cc(C(F)F)c1 + hydrogen chloride (Cl)	-27.0	-25.9	19.0
Cc1cc(NO)cc(C(F)F)c1 + chlorine (ClCl) -> Cc1cc(C(F)F)cc(NO)c1Cl + hydrogen chloride (Cl)	-30.3	-29.0	21.2
Cc1cc(O)c(N(C)C)cc1C=NO + nitric acid (O[N+](=O)[O-]) -> Cc1c(C=NO)cc(N(C)C)c(O)c1[N+](=O)[O-] + water (O)	-24.7	-22.2	16.3
Cc1cc(O)c(N(C)C)cc1C=NO + nitric acid (O[N+](=O)[O-]) -> Cc1cc(O)c(N(C)C)c([N+](=O)[O-])c1C=NO + water (O)	-22.8	-20.8	15.2
Cc1cc(O)c([N+](=O)[O-])c(C=NO)c1 + nitric acid (O[N+](=O)[O-]) -> Cc1cc(O)c([N+](=O)[O-])c(C=NO)c1[N+](=O)[O-] + water (O)	-22.4	-20.4	14.9
Cc1cc(O)c([N+](=O)[O-])c(C=NO)c1 + nitric acid (O[N+](=O)[O-]) -> Cc1cc(C=NO)c([N+](=O)[O-])c(O)c1[N+](=O)[O-] + water (O)	-22.2	-20.4	14.9
Cc1cc(O)c[nH]1 + chlorine (ClCl) -> Oc1c[nH]c(CCl)c1 + hydrogen chloride (Cl)	-27.6	-26.8	19.6
Cc1cc(O)c[nH]1 + nitric acid (O[N+](=O)[O-]) -> Cc1cc(O)c([N+](=O)[O-])[nH]1 + water (O)	-39.2	-36.8	27.0
Cc1cc(O)cc(OC23CCCCC2CCSC3)c1 + nitric acid (O[N+](=O)[O-]) -> Cc1cc(O)cc(OC23CCCCC2CCSC3)c1[N+](=O)[O-] + water (O)	-27.6	-25.6	18.8
Cc1cc(O)cc(OC23CCCCC2CCSC3)c1 + hydrogen peroxide (OO) -> Cc1cc(O)cc(OC23CCCCC2CCS(=O)C3)c1 + water (O)	-52.3	-50.7	37.2
Cc1cc(OC(C)S(N)(=O)=O)n[nH]1 + chlorine (ClCl) -> CC(Oc1cc(CCl)[nH]n1)S(N)(=O)=O + hydrogen chloride (Cl)	-25.3	-24.1	17.7
Cc1cc(OC(C)S(N)(=O)=O)n[nH]1 + methane (C) -> ethane (CC) + Cc1cc(OCS(N)(=O)=O)n[nH]1	8.0	6.8	-5.0